Conformers of CO[C@@H]1CCC[C@@H](CO)N1 (computed, isolated molecules, atoms numbered as in the SMILES, hydrogens last, ±0.4 kJ/mol)

{"conformer": "1", "shape": "C1-O2-C3-C4 -176°; C6-C7-C8-O9 180°; C7-C8-O9-H24 72°; O2 on C3 axial; C8 on C7 equatorial", "energy_above_the_lowest_kj_per_mol": 0.0}
{"conformer": "2", "shape": "C1-O2-C3-C4 -71°; C6-C7-C8-O9 63°; C7-C8-O9-H24 39°; O2 on C3 axial; C8 on C7 equatorial; hydrogen bond O9-H···N10 2.25 Å", "energy_above_the_lowest_kj_per_mol": 1.2}
{"conformer": "3", "shape": "C1-O2-C3-C4 -72°; C6-C7-C8-O9 -64°; C7-C8-O9-H24 -65°; O2 on C3 axial; C8 on C7 equatorial", "energy_above_the_lowest_kj_per_mol": 10.4}
{"conformer": "4", "shape": "C1-O2-C3-C4 -73°; C6-C7-C8-O9 -66°; C7-C8-O9-H24 69°; O2 on C3 axial; C8 on C7 equatorial", "energy_above_the_lowest_kj_per_mol": 11.2}
{"conformer": "5", "shape": "C1-O2-C3-C4 -72°; C6-C7-C8-O9 -178°; C7-C8-O9-H24 -35°; O2 on C3 axial; C8 on C7 equatorial; hydrogen bond O9-H···N10 2.22 Å", "energy_above_the_lowest_kj_per_mol": 17.6}